# Heats of reaction (calculated, isolated molecules, 298.15 K, ±3 kJ/mol)

reaction,heat of reaction (kJ/mol),ΔG (kJ/mol)
C=CCCC[N+](C)(C)[O-] → C#CCCC[N+](C)(C)[O-] + [H][H] (hydrogen),165,128
C#CC (propyne) + CCC[N+](C)(C)[O-] → C#CCCC[N+](C)(C)[O-] + C (methane),-11,-5
OC(O)(Cl)COC(F)(F)F + Cl (hydrogen chloride) → OC(O)COC(F)(F)F + ClCl (chlorine),138,135
OC(O)C(Cl)OC(F)(F)F + Cl (hydrogen chloride) → OC(O)COC(F)(F)F + ClCl (chlorine),116,113
CB(CN)CCl + Cl (hydrogen chloride) → CB(C)CN + ClCl (chlorine),112,109
CS(=O)(=O)C(Cl)C=NO + Cl (hydrogen chloride) → CS(=O)(=O)CC=NO + ClCl (chlorine),94,93
CC=NO + CS(C)(=O)=O (dimethyl sulfone) → CS(=O)(=O)CC=NO + C (methane),-7,1